**Computed vibrations (gas phase, harmonic)**

C[C@H]1CC[C@H]2CCN([C@H](O)B(O)O)C[C@@]2(CC2CCC2)N1, C15H29BN2O3:

Harmonic vibrations (cm^-1): 35, 45, 51, 57, 76, 90, 100, 122, 162, 167, 196, 213, 232, 241, 257, 268, 278, 296, 316, 329, 353, 366, 377, 400, 424, 432, 472, 483, 501, 510, 540, 552, 584, 623, 641, 644, 674, 713, 734, 771, 787, 807, 817, 844, 849, 864, 884, 907, 916, 933, 939, 947, 959, 980, 983, 998, 1007, 1022, 1033, 1051, 1059, 1064, 1070, 1083, 1094, 1105, 1122, 1137, 1154, 1161, 1171, 1181, 1191, 1202, 1214, 1233, 1237, 1239, 1254, 1258, 1261, 1269, 1275, 1281, 1292, 1312, 1323, 1328, 1337, 1341, 1355, 1367, 1372, 1375, 1382, 1394, 1400, 1403, 1411, 1412, 1426, 1448, 1465, 1480, 1480, 1482, 1487, 1490, 1492, 1493, 1502, 1505, 1508, 1510, 1517, 2926, 2988, 3009, 3015, 3021, 3024, 3026, 3029, 3035, 3040, 3043, 3046, 3052, 3063, 3065, 3072, 3075, 3080, 3085, 3090, 3102, 3107, 3111, 3126, 3129, 3484, 3809, 3811, 3847
Zero-point energy: 281.0 kcal/mol
Entropy at 298.15 K (vibrations below 60 cm^-1 counted as 60): 619.2 J/(mol K)
Rotational constants (GHz): 0.371, 0.225, 0.165

C[C@H]1CC[C@H]2CCN([C@@H](O)B(O)O)C[C@@]2(CC2CCC2)N1, C15H29BN2O3:

Harmonic vibrations (cm^-1): 27, 33, 50, 65, 72, 85, 110, 132, 149, 160, 188, 202, 226, 233, 245, 256, 268, 286, 302, 309, 326, 364, 372, 404, 422, 447, 455, 471, 496, 498, 542, 556, 591, 618, 637, 646, 718, 728, 745, 759, 778, 800, 814, 830, 840, 876, 883, 912, 919, 939, 945, 956, 961, 982, 992, 994, 1011, 1017, 1032, 1034, 1051, 1058, 1073, 1082, 1088, 1123, 1132, 1134, 1154, 1160, 1168, 1182, 1192, 1199, 1213, 1229, 1231, 1236, 1254, 1259, 1261, 1273, 1278, 1284, 1290, 1308, 1326, 1334, 1339, 1348, 1364, 1369, 1373, 1377, 1386, 1394, 1396, 1403, 1408, 1415, 1423, 1456, 1468, 1474, 1477, 1481, 1482, 1490, 1491, 1496, 1505, 1507, 1510, 1514, 1517, 2939, 2967, 2986, 2996, 3001, 3021, 3030, 3032, 3035, 3040, 3045, 3046, 3049, 3054, 3055, 3065, 3067, 3073, 3084, 3101, 3104, 3108, 3114, 3118, 3130, 3493, 3746, 3833, 3856
Zero-point energy: 280.7 kcal/mol
Entropy at 298.15 K (vibrations below 60 cm^-1 counted as 60): 623.2 J/(mol K)
Rotational constants (GHz): 0.362, 0.225, 0.162

C[C@H]1CC[C@@H]2CCN([C@@H](O)B(O)O)C[C@]2(CC2CCC2)N1, C15H29BN2O3:

Harmonic vibrations (cm^-1): 36, 39, 56, 64, 65, 74, 97, 120, 159, 170, 176, 188, 211, 222, 243, 266, 277, 288, 312, 322, 353, 388, 397, 407, 421, 434, 447, 457, 486, 522, 543, 559, 609, 623, 640, 674, 679, 703, 752, 773, 784, 795, 801, 813, 836, 850, 882, 900, 908, 931, 941, 958, 963, 970, 991, 998, 1013, 1017, 1033, 1041, 1050, 1055, 1064, 1076, 1102, 1110, 1114, 1136, 1143, 1163, 1170, 1182, 1190, 1201, 1214, 1231, 1234, 1239, 1249, 1253, 1266, 1268, 1273, 1277, 1298, 1307, 1326, 1332, 1341, 1349, 1350, 1356, 1361, 1376, 1384, 1394, 1397, 1402, 1409, 1412, 1420, 1455, 1468, 1471, 1479, 1489, 1489, 1493, 1500, 1503, 1508, 1510, 1515, 1519, 1525, 2959, 2986, 2994, 3005, 3026, 3028, 3034, 3035, 3037, 3040, 3043, 3044, 3058, 3061, 3065, 3070, 3073, 3080, 3083, 3092, 3100, 3107, 3112, 3125, 3126, 3519, 3777, 3832, 3856
Zero-point energy: 280.8 kcal/mol
Entropy at 298.15 K (vibrations below 60 cm^-1 counted as 60): 625.2 J/(mol K)
Rotational constants (GHz): 0.398, 0.238, 0.172